**Geometry (calculated, gas phase, Å, at the energy minimum)**

22
C6H12N2OS
H -1.259 -2.074 0.495
H 0.077 0.424 2.910
S -1.204 -1.308 -1.787
H 1.578 0.502 -0.335
H 1.579 0.904 2.486
H 1.564 -1.933 -0.642
C -0.396 0.797 0.520
C 0.636 -0.043 -0.270
N 0.636 1.232 2.644
C -0.220 0.214 -1.538
H -0.458 -3.231 -0.569
C -0.553 -2.175 -0.327
H -0.436 2.298 -1.046
C 0.787 -1.523 0.006
H -1.135 0.154 1.020
C -0.935 1.358 -0.811
H -2.009 1.447 -0.944
O 0.384 0.615 -2.732
H -0.543 2.465 1.659
H 0.672 -0.176 -3.197
N 0.164 1.783 1.417
H 1.071 -1.729 1.040

Structure: NN[C@H]1C[C@]2(O)SCC[C@H]12

22
C6H12N2OS
C 1.498 -0.654 0.447
H -0.901 -0.512 -1.655
C 0.338 1.310 -0.366
C 2.208 0.473 1.244
H -2.290 -2.699 -0.903
H -1.148 -2.447 0.237
H 1.985 -0.820 -0.513
H -1.503 1.925 -1.479
H 3.281 0.494 1.075
H 1.830 1.406 -1.597
O 0.891 1.225 -1.675
C -1.145 -0.170 -0.652
H -0.291 0.127 1.260
C -1.184 1.388 -0.592
H -1.721 1.725 0.292
H 1.528 -1.579 1.021
N -2.317 -0.857 -0.180
N -2.117 -2.259 -0.009
H 2.024 0.352 2.310
S 1.499 2.125 0.749
C 0.123 -0.061 0.262
H -2.587 -0.492 0.724

Structure: NN[C@H]1C[C@@]2(O)SCC[C@H]12

22
C6H12N2OS
H -0.960 2.764 0.115
N 0.352 1.643 1.088
C -1.971 -1.396 -0.288
H 1.736 1.326 -0.473
C 0.047 -0.089 -0.744
N -0.049 2.893 0.535
C -1.462 0.021 -0.549
C 1.590 -0.503 0.776
H -1.983 -1.998 -1.196
H 1.467 -0.562 1.855
H 2.623 -0.700 0.500
H 0.586 3.168 -0.212
H -1.669 0.627 0.333
H 1.297 -3.089 -0.545
H 0.981 1.846 1.852
C 1.007 0.776 0.136
H -2.958 -1.417 0.168
O 1.168 -2.243 -0.981
S -0.773 -2.088 0.886
C 0.595 -1.354 -0.049
H -1.959 0.464 -1.414
H 0.334 -0.091 -1.794

Structure: NN[C@H]1C[C@@]2(O)SCC[C@@H]12

29
C7H15N5O2
O -1.402 4.193 -2.368
H -1.185 4.637 -3.190
N 1.986 -2.618 2.678
C -1.932 -0.595 -0.111
N -0.830 2.924 -2.551
C -0.244 0.584 0.974
O -1.653 0.417 0.835
H 1.099 -2.765 3.147
H -1.374 -1.489 0.173
H -2.994 -0.812 -0.052
H -1.609 2.540 -0.681
H 2.541 -3.454 2.790
C 1.550 -1.018 1.025
N 1.786 -2.418 1.275
H -2.407 0.161 -1.940
C 0.472 0.572 -0.398
C -1.039 2.185 -1.536
H 0.586 -1.552 -0.821
H 2.461 -0.497 1.331
H 2.120 -0.716 -1.053
H 0.023 0.650 -2.496
C 1.226 -0.756 -0.436
H -0.153 1.548 1.474
H 1.195 1.388 -0.415
H 0.541 -0.262 2.685
H 0.967 -2.931 0.962
C -0.507 0.781 -1.551
N 0.370 -0.489 1.718
N -1.593 -0.208 -1.470

Structure: NN[C@H]1C[C@H]2[C@H](/C=N/O)NCO[C@H]2N1

29
C7H15N5O2
C 1.302 -0.401 -0.187
O 1.328 -0.040 1.213
H -0.641 1.681 1.403
H -0.780 -2.829 -0.612
H -1.769 -0.770 -1.283
C -1.305 2.336 -1.002
C 1.344 1.370 1.382
H 0.800 2.277 -1.061
C -1.056 -0.640 -0.473
H 0.816 -3.088 2.306
H -0.463 -1.420 1.883
H -1.603 -0.225 0.376
H -2.067 2.580 -0.271
N 0.163 2.019 0.886
O -0.603 2.265 -3.094
H -0.609 -3.862 2.476
N -0.021 -3.378 1.812
C 0.118 0.261 -0.892
C -0.005 1.751 -0.541
H 2.272 -0.139 -0.619
N 1.002 -1.777 -0.346
H -0.965 2.541 -3.938
C -0.419 -1.974 -0.046
N -0.750 -2.233 1.350
H 1.615 -2.417 0.137
H 1.444 1.548 2.449
H 2.208 1.794 0.859
N -1.637 2.598 -2.204
H 0.282 0.172 -1.964

Structure: NN[C@H]1C[C@H]2[C@@H](/C=N\O)NCO[C@H]2N1

29
C7H15N5O2
O 0.071 -1.163 1.983
H -1.484 0.656 2.712
N 1.216 -1.943 0.105
C 0.311 0.306 0.058
O 2.248 -0.415 -3.965
H 2.105 -1.393 1.955
N -2.919 1.536 0.296
C 1.199 -1.879 1.553
H -1.356 0.503 -1.360
N -1.117 0.839 1.788
C -2.041 0.454 0.704
H 0.579 1.336 -0.184
H -1.433 2.830 0.652
C 1.419 -0.693 -1.946
H 2.387 -0.181 -0.148
H 3.067 -0.067 -4.325
H -1.214 -1.077 -0.583
C -1.107 -0.005 -0.431
H 0.560 -1.112 -2.463
C 0.141 0.209 1.571
H -2.700 -0.359 1.013
H -1.949 2.773 -0.909
H -3.597 1.713 1.024
N 2.436 -0.271 -2.585
H 1.119 -2.884 1.958
H 0.944 0.696 2.134
C 1.423 -0.611 -0.455
H 1.947 -2.571 -0.206
N -2.254 2.772 0.054

Structure: NN[C@H]1C[C@H]2[C@@H](N1)OCN[C@H]2/C=N/O